Effects of one substituent, calculated (isolated molecules, 298.15 K, machine-learned potential, ±2 kJ/mol)

Bond dissociation enthalpy

substituent: molecule | product | bond dissociation enthalpy (kJ/mol)
4-fluorophenyl: O=C(CS)C(=O)Cc1ccc(F)cc1 | O=[C]C(=O)CS + [CH2]c1ccc(F)cc1 | 307.7
dimethylphosphino: CP(C)CC(=O)C(=O)CS | [CH2]P(C)C + O=[C]C(=O)CS | 343.7
ethyl: CCCC(=O)C(=O)CS | [CH2]CC + O=[C]C(=O)CS | 358.6
isopropyl: CC(C)CC(=O)C(=O)CS | [CH2]C(C)C + O=[C]C(=O)CS | 359.4
H: CC(=O)C(=O)CS | [CH3] + O=[C]C(=O)CS | 360.8
2-oxopropyl: CC(=O)CCC(=O)C(=O)CS | [CH2]CC(C)=O + O=[C]C(=O)CS | 365.4

substituent: molecule | product | bond dissociation enthalpy (kJ/mol)
tert-butyl: CC(C)(C)CC(=O)c1cccc(C(C)(C)C)c1 | CC(C)(C)CC(=O)c1[c]c(C(C)(C)C)ccc1 + [H] | 459.2
carbamoyl: CC(C)(C)CC(=O)c1cccc(C(N)=O)c1 | CC(C)(C)CC(=O)c1[c]c(C(N)=O)ccc1 + [H] | 460.7
dimethylamino: CN(C)c1cccc(C(=O)CC(C)(C)C)c1 | CN(C)c1[c]c(C(=O)CC(C)(C)C)ccc1 + [H] | 461.1
isopropyl: CC(C)c1cccc(C(=O)CC(C)(C)C)c1 | CC(C)c1[c]c(C(=O)CC(C)(C)C)ccc1 + [H] | 462.0
vinyl: C=Cc1cccc(C(=O)CC(C)(C)C)c1 | C=Cc1[c]c(C(=O)CC(C)(C)C)ccc1 + [H] | 463.0
acetyl: CC(=O)c1cccc(C(=O)CC(C)(C)C)c1 | CC(=O)c1[c]c(C(=O)CC(C)(C)C)ccc1 + [H] | 463.0
acetamido: CC(=O)Nc1cccc(C(=O)CC(C)(C)C)c1 | CC(=O)Nc1[c]c(C(=O)CC(C)(C)C)ccc1 + [H] | 463.6
ethyl: CCc1cccc(C(=O)CC(C)(C)C)c1 | CCc1[c]c(C(=O)CC(C)(C)C)ccc1 + [H] | 464.5
methylthio: CSc1cccc(C(=O)CC(C)(C)C)c1 | CSc1[c]c(C(=O)CC(C)(C)C)ccc1 + [H] | 464.7
methyl: Cc1cccc(C(=O)CC(C)(C)C)c1 | Cc1[c]c(C(=O)CC(C)(C)C)ccc1 + [H] | 465.3
acetoxy: CC(=O)Oc1cccc(C(=O)CC(C)(C)C)c1 | CC(=O)Oc1[c]c(C(=O)CC(C)(C)C)ccc1 + [H] | 465.4
H: CC(C)(C)CC(=O)c1ccccc1 | CC(C)(C)CC(=O)c1[c]cccc1 + [H] | 465.8
aminomethyl: CC(C)(C)CC(=O)c1cccc(CN)c1 | CC(C)(C)CC(=O)c1[c]c(CN)ccc1 + [H] | 465.9
hydroxymethyl: CC(C)(C)CC(=O)c1cccc(CO)c1 | CC(C)(C)CC(=O)c1[c]c(CO)ccc1 + [H] | 467.9
cyclopropyl: CC(C)(C)CC(=O)c1cccc(C2CC2)c1 | CC(C)(C)CC(=O)c1[c]c(C2CC2)ccc1 + [H] | 468.1
methoxy: COc1cccc(C(=O)CC(C)(C)C)c1 | COc1[c]c(C(=O)CC(C)(C)C)ccc1 + [H] | 468.5
mercapto: CC(C)(C)CC(=O)c1cccc(S)c1 | CC(C)(C)CC(=O)c1[c]c(S)ccc1 + [H] | 469.3
methoxycarbonyl: COC(=O)c1cccc(C(=O)CC(C)(C)C)c1 | COC(=O)c1[c]c(C(=O)CC(C)(C)C)ccc1 + [H] | 469.6
formyl: CC(C)(C)CC(=O)c1cccc(C=O)c1 | CC(C)(C)CC(=O)c1[c]c(C=O)ccc1 + [H] | 470.0
amino: CC(C)(C)CC(=O)c1cccc(N)c1 | CC(C)(C)CC(=O)c1[c]c(N)ccc1 + [H] | 470.4
bromo: CC(C)(C)CC(=O)c1cccc(Br)c1 | CC(C)(C)CC(=O)c1[c]c(Br)ccc1 + [H] | 470.6
ethynyl: C#Cc1cccc(C(=O)CC(C)(C)C)c1 | C#Cc1[c]c(C(=O)CC(C)(C)C)ccc1 + [H] | 470.7
trifluoromethyl: CC(C)(C)CC(=O)c1cccc(C(F)(F)F)c1 | CC(C)(C)CC(=O)c1[c]c(C(F)(F)F)ccc1 + [H] | 471.0
methylsulfonyl: CC(C)(C)CC(=O)c1cccc(S(C)(=O)=O)c1 | CC(C)(C)CC(=O)c1[c]c(S(C)(=O)=O)ccc1 + [H] | 471.0
carboxy: CC(C)(C)CC(=O)c1cccc(C(=O)O)c1 | CC(C)(C)CC(=O)c1[c]c(C(=O)O)ccc1 + [H] | 471.6
hydroxy: CC(C)(C)CC(=O)c1cccc(O)c1 | CC(C)(C)CC(=O)c1[c]c(O)ccc1 + [H] | 472.2
chloro: CC(C)(C)CC(=O)c1cccc(Cl)c1 | CC(C)(C)CC(=O)c1[c]c(Cl)ccc1 + [H] | 472.8
cyano: CC(C)(C)CC(=O)c1cccc(C#N)c1 | CC(C)(C)CC(=O)c1[c]c(C#N)ccc1 + [H] | 473.0
nitro: CC(C)(C)CC(=O)c1cccc([N+](=O)[O-])c1 | CC(C)(C)CC(=O)c1[c]c([N+](=O)[O-])ccc1 + [H] | 476.7
fluoro: CC(C)(C)CC(=O)c1cccc(F)c1 | CC(C)(C)CC(=O)c1[c]c(F)ccc1 + [H] | 477.0

Proton affinity

substituent: molecule | product | proton affinity (kJ/mol)
carboxy: CC(=O)COCC(=O)O | CC(=O)C[OH+]CC(=O)O | 823.2
mercapto: CC(=O)COCS | CC(=O)C[OH+]CS | 824.9
formyl: CC(=O)COCC=O | CC(=O)C[OH+]CC=O | 826.3
hydroxy: CC(=O)COCO | CC(=O)C[OH+]CO | 826.9
H: COCC(C)=O | C[OH+]CC(C)=O | 831.8
ethynyl: C#CCOCC(C)=O | C#CC[OH+]CC(C)=O | 833.6
acetoxy: CC(=O)COCOC(C)=O | CC(=O)C[OH+]COC(C)=O | 836.9
4-pyridyl: CC(=O)COCc1ccncc1 | CC(=O)C[OH+]Cc1ccncc1 | 838.2
methylthio: CSCOCC(C)=O | CSC[OH+]CC(C)=O | 838.5
methoxycarbonyl: COC(=O)COCC(C)=O | COC(=O)C[OH+]CC(C)=O | 839.9
methoxy: COCOCC(C)=O | COC[OH+]CC(C)=O | 840.1
acetyl: CC(=O)COCC(C)=O | CC(=O)C[OH+]CC(C)=O | 845.3
methyl: CCOCC(C)=O | CC[OH+]CC(C)=O | 845.7
vinyl: C=CCOCC(C)=O | C=CC[OH+]CC(C)=O | 847.7
propynyl: CC#CCOCC(C)=O | CC#CC[OH+]CC(C)=O | 850.9
ethyl: CCCOCC(C)=O | CCC[OH+]CC(C)=O | 851.3
hydroxymethyl: CC(=O)COCCO | CC(=O)C[OH+]CCO | 853.2
isopropyl: CC(=O)COCC(C)C | CC(=O)C[OH+]CC(C)C | 854.0
tert-butyl: CC(=O)COCC(C)(C)C | CC(=O)C[OH+]CC(C)(C)C | 855.6
cyclopropyl: CC(=O)COCC1CC1 | CC(=O)C[OH+]CC1CC1 | 860.4
phenyl: CC(=O)COCc1ccccc1 | CC(=O)C[OH+]Cc1ccccc1 | 862.7
benzyl: CC(=O)COCCc1ccccc1 | CC(=O)C[OH+]CCc1ccccc1 | 863.5